Calculated positions (Å), relaxed molecules. Atoms in no particular order

{"atoms": ["C", "H", "H", "H", "C", "H", "H", "C", "C", "H", "H", "H", "C", "H", "H", "C", "C", "C", "H", "C", "C", "C", "C", "H", "H", "C", "H", "C"],
 "positions": [[-2.47, 1.56, -0.45], [0.07, -0.01, -0.47], [3.02, -4.99, 2.76], [-3.55, 1.82, -2.29], [2.86, -4.56, 1.81], [1.43, -1.77, -1.53], [-0.07, -0.4, 2.56], [-1.82, 3.08, -2.2], [1.61, -2.22, -0.57], [-0.04, 4.22, -1.83], [0.35, 3.21, 0.39], [1.26, -2.13, 1.49], [2.68, -4.07, 0.72], [-0.64, 2.04, 2.32], [1.99, -4.21, -1.25], [-2.7, 2.12, -1.7], [0.26, -0.47, 0.5], [-0.72, 3.47, -1.45], [3.42, -3.23, -1.04], [-1.38, 1.95, 0.32], [-0.5, 2.91, -0.19], [2.46, -3.46, -0.59], [1.08, -1.67, 0.53], [-2.07, 1.06, 2.13], [-1.99, 3.52, -3.18], [-0.27, 0.08, 1.61], [-3.15, 0.82, -0.06], [-1.12, 1.32, 1.66]]}

SMILES: C#CC/C=C/C=C/Cc1ccccc1

---

{"atoms": ["H", "C", "C", "C", "H", "H", "C", "H", "H", "C", "N", "N", "H", "N", "C", "H", "O", "H", "O", "H"],
 "positions": [[2.7, 1.85, 2.42], [-1.78, -0.1, -1.91], [-0.5, -0.26, -1.09], [1.22, 1.01, 1.16], [3.33, 0.78, 1.17], [-2.14, 0.92, -1.82], [-0.77, -0.16, 0.42], [-1.34, 0.75, 0.6], [0.23, 0.5, -1.38], [-2.85, -1.0, -1.45], [0.45, -0.11, 1.19], [0.06, -1.61, -1.34], [2.56, 0.08, 2.6], [-3.69, -1.69, -1.06], [2.53, 0.91, 1.9], [-1.36, -1.02, 0.74], [0.87, 2.01, 0.56], [-1.59, -0.3, -2.96], [1.27, -1.62, -1.34], [0.8, -0.95, 1.61]]}

SMILES: CC(=O)NC[C@H](CC#N)N=O

---

{"atoms": ["H", "C", "H", "C", "H", "C", "C", "C", "H", "C", "C", "C", "H", "C", "C", "C", "C", "H", "C", "H", "C", "H", "N", "H", "H", "C", "H", "O"],
 "positions": [[-1.8, -0.11, 1.83], [-2.9, 1.73, -0.8], [-3.33, 2.69, -1.03], [2.94, 0.2, -0.7], [3.61, 0.36, -1.53], [1.23, -0.21, 1.47], [0.28, -2.24, 0.35], [2.96, 1.08, 0.39], [0.73, -3.19, 0.08], [-2.1, -0.42, -1.53], [2.1, 0.87, 1.47], [-2.6, 1.39, 0.51], [2.13, 1.55, 2.31], [-1.78, -0.75, -0.21], [-2.65, 0.81, -1.82], [1.21, -1.09, 0.39], [3.85, 2.2, 0.38], [-1.66, -2.93, -0.4], [-2.03, 0.16, 0.81], [0.57, -0.38, 2.3], [-1.16, -2.08, 0.06], [2.06, -1.57, -1.52], [4.57, 3.11, 0.38], [-2.89, 1.07, -2.85], [-1.91, -1.13, -2.32], [2.08, -0.88, -0.69], [-2.79, 2.1, 1.31], [-0.7, -2.34, 1.39]]}

SMILES: N#Cc1ccc([C@H]2O[C@H]2c2ccccc2)cc1

---

{"atoms": ["H", "C", "C", "H", "C", "C", "C", "H", "C", "C", "H", "H", "H", "C", "H", "H", "C", "H", "H", "H", "C", "H", "H", "H", "C", "F", "F", "C", "C", "C", "F", "C", "H"],
 "positions": [[-1.11, -3.13, -0.89], [1.58, -1.27, 0.26], [3.37, 0.74, 1.04], [-2.53, 2.78, -0.29], [-0.57, -2.22, -0.65], [-3.0, 0.65, 0.13], [-4.24, 1.35, -0.37], [-2.76, 0.81, 1.17], [-2.51, -1.01, -1.83], [2.96, -1.43, 0.09], [3.33, -2.34, -0.36], [-3.04, -1.52, 0.23], [1.64, 1.81, 1.7], [-2.65, -0.71, -0.37], [-4.82, 1.92, 0.34], [0.06, 0.04, 1.05], [-1.27, -0.96, -0.96], [1.07, -3.35, -0.06], [-2.64, -0.21, -2.54], [-2.83, -1.98, -2.17], [2.01, 0.91, 1.24], [4.91, -0.57, 0.32], [-2.55, 1.73, -1.77], [-0.66, -0.08, -1.07], [4.33, 1.79, 1.5], [4.71, 1.6, 2.77], [5.45, 1.81, 0.77], [1.12, -0.09, 0.86], [0.67, -2.35, -0.16], [-2.88, 1.86, -0.75], [3.8, 3.02, 1.44], [3.85, -0.44, 0.47], [-4.8, 0.84, -1.14]]}

SMILES: FC(F)(F)c1ccc(/C=C\[C@H]2C[C@@H]2C2CC2)cc1